Binding of pairs of molecules (computed, gas phase, best geometry found, against the relaxed molecules far apart, from a machine-learned potential, ±0.004 eV):

{"pair": "C#C (acetylene) with Oc1ccccn1 (2-hydroxypyridine)", "energy_gained_on_contact_ev": 0.181, "closest_contact": "C···H 2.29 Å"}
{"pair": "FCCC=S with c1cc[nH]c1 (pyrrole)", "energy_gained_on_contact_ev": 0.256, "closest_contact": "F···H 2.16 Å"}
{"pair": "C=CCC#CC with CNC(C)=O (N-methylacetamide)", "energy_gained_on_contact_ev": 0.272, "closest_contact": "H···O 2.40 Å"}